Geometry and vibrations (calculated, gas phase, Å, at the energy minimum):

CCO[C@@H]1CCCc2ccccc2C1, C13H18O:

32
CCO[C@@H]1CCCc2ccccc2C1
C 1.0105 -0.1969 -2.3030
H -2.3615 4.6893 0.3611
C 0.9736 -0.4607 -0.9349
H -0.9011 4.4639 1.3336
H 1.5176 0.7012 0.7928
C 1.3825 -2.5178 -2.7888
O -0.9732 1.8265 1.3025
H -0.3708 -2.4273 2.5310
H -0.9819 2.8110 -0.5210
C 1.1419 -1.7791 -0.4881
H 0.7621 1.6054 -0.5054
C 1.3463 -2.7905 -1.4254
H -1.5670 -0.3320 2.4309
H 1.8249 -1.5400 1.5297
H 1.4790 -3.8077 -1.0790
H -1.0731 -2.2560 0.9357
C -0.3027 -1.8589 1.6016
H 0.1464 -0.0311 2.6466
H 1.2374 -0.9849 -4.2870
H -2.4562 3.8804 1.9317
H 1.5420 -3.3185 -3.4970
C -1.6054 2.6806 0.3704
H -1.3871 0.2498 0.0407
C -0.6181 0.5612 0.7611
H 1.3323 -3.1655 1.1007
C 1.0739 -2.1134 0.9774
C -0.5977 -0.4005 1.9350
H -2.5507 2.2303 0.0459
C -1.8462 4.0116 1.0401
H 0.8813 0.8226 -2.6444
C 0.7290 0.6602 0.0364
C 1.2119 -1.2131 -3.2308

Vibrational wavenumbers, cm⁻¹: 53, 56, 84, 115, 139, 224, 228, 254, 266, 323, 332, 344, 423, 431, 457, 474, 515, 547, 588, 630, 740, 758, 764, 822, 831, 854, 864, 882, 899, 918, 952, 962, 988, 996, 1049, 1065, 1079, 1093, 1102, 1134, 1147, 1158, 1173, 1175, 1190, 1214, 1234, 1245, 1250, 1288, 1308, 1314, 1330, 1340, 1353, 1375, 1386, 1389, 1400, 1414, 1445, 1480, 1488, 1492, 1492, 1495, 1504, 1509, 1530, 1534, 1628, 1653, 2976, 2988, 3018, 3019, 3028, 3028, 3033, 3049, 3074, 3081, 3085, 3093, 3129, 3134, 3166, 3170, 3189, 3204
Zero-point energy: 178.2 kcal/mol
Entropy at 298.15 K (vibrations below 60 cm^-1 counted as 60): 468.1 J/(mol K)
Rotational constants (GHz): 1.216, 0.425, 0.332

CCO[C@@H]1CCCc2cnoc2C1, C10H15NO2:

28
CCO[C@@H]1CCCc2cnoc2C1
C 0.4042 -1.4778 1.9976
C 0.5120 0.0428 2.1109
H 1.1971 2.5327 -3.3368
C -1.5650 -0.4291 -0.3831
O -0.3384 -2.1722 -1.5306
H 1.2839 -1.9322 2.4548
H -0.6139 1.8543 2.0363
H -1.9125 -0.2815 -1.4045
C -0.5399 -1.5021 -0.3800
C -0.7368 0.8243 1.6988
C 1.0175 -2.9831 -0.0812
H -0.4560 -1.8221 2.5801
H 1.4555 3.2082 -1.7209
H -1.8343 1.6328 0.0563
C 1.2618 2.2929 -2.2765
H -0.2181 0.7416 -2.3844
C 0.2910 -1.9637 0.5886
H 1.3590 0.3924 1.5207
H 2.0977 1.6128 -2.1258
H -2.4335 -0.7388 0.2033
O 0.1362 1.3348 -0.4326
H -1.6148 0.4249 2.2147
C -0.0187 1.6481 -1.8054
H -0.8709 2.3264 -1.9337
C -1.0417 0.8865 0.2044
H 0.7224 0.2888 3.1533
N 0.6603 -3.1218 -1.3321
H 1.7959 -3.6199 0.3081

Vibrational wavenumbers, cm⁻¹: 37, 64, 72, 129, 179, 224, 234, 259, 266, 306, 359, 387, 445, 446, 492, 605, 640, 655, 680, 780, 811, 830, 855, 873, 900, 909, 932, 939, 954, 981, 1021, 1050, 1096, 1108, 1143, 1145, 1167, 1187, 1191, 1226, 1230, 1258, 1274, 1295, 1312, 1346, 1355, 1372, 1394, 1401, 1409, 1410, 1436, 1443, 1477, 1487, 1491, 1493, 1497, 1509, 1522, 1532, 1685, 2971, 2988, 3017, 3028, 3037, 3043, 3045, 3050, 3078, 3081, 3100, 3108, 3131, 3136, 3239
Zero-point energy: 151.9 kcal/mol
Entropy at 298.15 K (vibrations below 60 cm^-1 counted as 60): 451.2 J/(mol K)
Rotational constants (GHz): 1.038, 0.705, 0.529